Reaction enthalpies from bond strengths (computed, gas phase, 298.15 K, bond dissociation enthalpies in kcal/mol, from a machine-learned potential, ±0.6 kcal/mol)

CC(=O)OC(O)C(=O)OCC#N + Br -> CBr + N#CCOC(=O)C(O)OC=O: ΔH 14.2 kcal/mol
  broken: C-C in CC(=O)OC(O)C(=O)OCC#N 96.1, Br-H in Br 87.2
  formed: C-Br in CBr 70.2, C-H in N#CCOC(=O)C(O)OC=O 98.9